# Calculated geometry and vibrations (gas phase, Å, at the energy minimum)

## CS(=O)(=O)[C@H]1CC[C@H](O)C[C@H]1C(=O)O, C8H14O5S

28
CS(=O)(=O)[C@H]1CC[C@H](O)C[C@H]1C(=O)O C8H14O5S
H 1.4004 0.5508 -1.9206
O -0.7308 2.1563 -2.1158
C 1.6002 -2.1766 1.8386
C -0.5729 -0.2760 -2.1309
O 0.2035 -2.7613 -0.2608
O -1.0130 1.8068 2.4408
H -0.8552 1.8857 3.3902
H 1.2834 -3.0968 2.3245
C -0.0030 1.0133 0.4363
H 0.5200 1.8932 0.0443
H -1.9157 1.9478 0.1302
C -1.3522 0.9482 -1.6722
S 0.2756 -1.7463 0.7539
H -1.1152 -1.1755 -1.8342
H 2.4956 -2.3508 1.2479
C 0.0562 1.1788 1.9349
H -0.5128 -0.2857 -3.2216
C 0.8337 -0.3016 -1.5427
C 0.8304 -0.1906 -0.0182
C -1.4107 1.0286 -0.1577
O 0.9953 0.8453 2.6162
H -1.9868 0.1904 0.2303
H 1.3508 -1.2093 -1.8452
O -0.8851 -1.4756 1.5602
H -2.3731 0.8989 -2.0607
H 1.7369 -1.3751 2.5582
H -0.7057 2.1476 -3.0745
H 1.8503 -0.0705 0.3483

Frequencies (harmonic, cm-1): 53, 66, 108, 118, 151, 176, 197, 230, 236, 276, 285, 307, 325, 364, 389, 412, 453, 474, 494, 518, 566, 614, 628, 665, 731, 732, 783, 798, 848, 907, 942, 958, 980, 988, 998, 1033, 1053, 1095, 1105, 1144, 1159, 1169, 1197, 1223, 1236, 1261, 1294, 1314, 1326, 1348, 1350, 1354, 1371, 1384, 1399, 1408, 1414, 1437, 1459, 1473, 1481, 1490, 1502, 1795, 3023, 3024, 3041, 3056, 3060, 3082, 3084, 3091, 3120, 3138, 3165, 3184, 3768, 3842
Zero-point energy: 144.0 kcal/mol
Entropy at 298.15 K (vibrations below 60 cm^-1 counted as 60): 484.3 J/(mol K)
Rotational constants (GHz): 0.807, 0.633, 0.430

## CS(=O)(=O)[C@H]1CC[C@H](O)C[C@@H]1C(=O)O, C8H14O5S

28
CS(=O)(=O)[C@H]1CC[C@H](O)C[C@@H]1C(=O)O C8H14O5S
O 0.1791 2.8352 -0.2491
H -0.6847 0.6948 -1.3998
H -2.1232 0.3583 0.7644
H 2.5067 1.9135 1.0599
H 0.8760 -0.1378 1.0817
C -1.3787 -1.9095 -0.6672
H -1.3064 -0.0618 2.2481
H -0.0414 -1.5086 -2.3131
C 1.7493 2.2779 1.7471
O -0.8231 2.4374 1.9862
O 1.3307 0.8701 -2.7759
H -1.5075 -3.4641 -1.8370
C -1.2850 -0.2114 1.1712
C -1.4390 -1.6885 0.8286
H 2.2178 1.1187 -3.0654
H -2.3839 -2.0693 1.2143
H -2.2163 -1.3806 -1.1394
H 1.7513 1.7264 2.6835
S 0.1622 2.1128 0.9944
H -0.6388 -2.2728 1.2905
O 2.4637 0.5989 -0.8644
C 1.4223 0.5705 -1.4724
O -1.4967 -3.3056 -0.8909
C -0.0729 -1.3707 -1.2305
C 0.0198 0.3429 0.6021
H 0.7521 -1.9410 -0.7962
H 1.8658 3.3427 1.9355
C 0.1008 0.1215 -0.9063

Frequencies (harmonic, cm-1): 49, 63, 82, 114, 149, 179, 203, 222, 242, 250, 274, 289, 304, 327, 354, 405, 451, 466, 494, 509, 522, 565, 608, 660, 749, 769, 783, 812, 878, 910, 950, 980, 984, 1005, 1014, 1059, 1098, 1111, 1114, 1117, 1153, 1178, 1180, 1228, 1252, 1272, 1275, 1309, 1320, 1337, 1351, 1356, 1361, 1368, 1382, 1403, 1440, 1449, 1460, 1473, 1492, 1497, 1510, 1803, 2987, 3033, 3039, 3051, 3061, 3063, 3080, 3094, 3104, 3122, 3166, 3185, 3768, 3837
Zero-point energy: 143.7 kcal/mol
Entropy at 298.15 K (vibrations below 60 cm^-1 counted as 60): 492.5 J/(mol K)
Rotational constants (GHz): 0.866, 0.502, 0.365